## Geometry, computed (gas phase, Å, at the energy minimum)

### C#CCCO/C=C\CC(C)=O, C9H12O2

Rotational constants (GHz): 3.864, 0.367, 0.354

23
C#CCCO/C=C\CC(C)=O C9H12O2
H 1.192 -3.025 -0.433
H 1.045 -1.384 -1.115
O 3.537 -2.653 0.381
H -0.696 -0.070 1.886
H 0.492 -2.167 1.811
H -0.836 2.310 -0.622
H -2.685 -0.034 0.023
C -0.122 -0.362 1.013
H 2.606 0.377 0.329
C 2.815 -1.741 0.044
C -3.507 1.784 -0.629
C 0.525 -1.525 0.942
C -4.381 2.613 -0.643
C -2.405 0.827 -0.584
C 1.338 -1.964 -0.240
C -1.151 1.474 -0.004
C 3.313 -0.328 -0.105
O -0.066 0.559 0.010
H 4.294 -0.226 0.349
H -2.184 0.461 -1.587
H -5.162 3.331 -0.662
H -1.347 1.842 1.006
H 3.383 -0.097 -1.170

### COCOCCCl, C4H9ClO2

Rotational constants (GHz): 3.602, 1.196, 0.978

16
COCOCCCl C4H9ClO2
O 0.127 -0.904 0.063
C 0.196 -0.603 -2.283
C 0.636 1.367 1.696
C -0.637 -0.460 -1.039
Cl 1.553 0.556 -2.292
O -0.621 0.722 1.559
H -0.401 -0.398 -3.167
H -1.536 -1.079 -1.144
H 0.432 2.398 1.966
H -1.506 -1.042 1.312
H 0.138 -1.127 2.038
H 1.224 0.893 2.487
H -0.943 0.578 -0.904
C -0.491 -0.638 1.292
H 1.201 1.333 0.765
H 0.627 -1.597 -2.348

### C/C(=C\c1ccncc1)c1ccccc1, C14H13N

Rotational constants (GHz): 2.007, 0.262, 0.237

28
C/C(=C\c1ccncc1)c1ccccc1 C14H13N
C 2.011 0.527 -1.453
C -0.013 -0.411 -0.289
H -1.171 3.092 0.997
H -1.064 -1.741 -1.590
N -3.585 1.730 2.906
H -0.901 -2.350 0.049
C 3.218 0.355 -2.116
C -3.209 0.455 2.786
H 0.644 1.344 0.627
C -2.122 0.030 2.032
H 3.326 -3.026 -2.164
H -2.062 -1.072 -0.292
H -3.146 3.664 2.366
C 1.263 -0.575 -1.024
H 3.775 1.222 -2.444
C -1.733 2.310 1.489
C -0.173 0.638 0.540
C 1.750 -1.854 -1.309
C -1.355 0.972 1.344
H 1.631 1.525 -1.287
H -1.862 -1.018 2.013
C 2.962 -2.027 -1.967
C 3.703 -0.923 -2.371
C -2.840 2.631 2.260
C -1.073 -1.448 -0.541
H 1.188 -2.724 -1.000
H -3.805 -0.269 3.327
H 4.642 -1.056 -2.889

### CCc1ccc(/C(N)=C\c2ncnnc2OC(F)(F)F)o1, C12H11F3N4O2

Rotational constants (GHz): 0.366, 0.312, 0.255

32
CCc1ccc(/C(N)=C\c2ncnnc2OC(F)(F)F)o1 C12H11F3N4O2
C -1.631 -0.594 0.425
C -0.373 -2.436 0.282
H 2.553 4.264 1.081
H 3.268 -2.473 1.883
C 2.214 3.368 0.581
C 0.419 0.264 -2.581
C -3.944 0.096 -0.202
N 1.458 3.559 -0.483
N 2.588 2.196 1.114
H -2.533 -2.418 -0.343
N 2.322 -2.519 1.545
C -2.625 0.509 0.433
F -0.783 0.792 -2.400
C -1.677 -1.902 0.055
F 1.052 0.956 -3.513
C 1.427 1.294 -0.699
H 1.719 -3.099 2.103
C 2.516 -0.178 1.090
N 1.081 2.460 -1.161
H -0.018 -3.429 0.069
C 1.778 -1.315 1.134
O -0.383 -0.284 0.874
H -4.649 0.923 -0.183
H -4.392 -0.741 0.332
C 2.149 1.099 0.510
H 3.471 -0.168 1.600
F 0.265 -0.976 -3.017
O 1.129 0.169 -1.421
H -2.198 1.361 -0.100
C 0.378 -1.410 0.766
H -3.797 -0.200 -1.240
H -2.783 0.835 1.463

### CN(C)[C@H](O)Cc1cccs1, C8H13NOS

Rotational constants (GHz): 1.703, 0.647, 0.599

24
CN(C)[C@H](O)Cc1cccs1 C8H13NOS
H 2.026 -0.557 -0.362
H -0.204 -1.284 1.584
C 0.635 -0.660 1.274
C 0.185 0.763 1.208
H 0.295 4.262 0.751
H -1.681 -1.128 -0.378
C 0.187 -0.023 -1.957
N 0.291 -1.249 -1.184
H -0.890 -2.719 -0.294
O 1.641 -2.498 0.247
C -1.163 2.664 1.153
H -1.485 -2.106 -1.839
H 1.418 -0.789 2.022
H -2.078 3.233 1.209
C 0.057 3.224 0.911
C -1.011 -1.824 -0.900
H -0.289 -0.253 -2.910
C 1.189 -1.192 -0.051
C -1.086 1.254 1.324
S 1.297 2.042 0.898
H -0.398 0.760 -1.462
H 1.183 0.368 -2.160
H 1.818 -2.911 -0.603
H -1.938 0.620 1.520

### CC[C@H]1CCCC[C@H]1Cl, C8H15Cl

Rotational constants (GHz): 1.786, 1.145, 0.879

24
CC[C@H]1CCCC[C@H]1Cl C8H15Cl
C 0.584 -2.145 0.022
H -1.535 -2.304 0.363
H -0.569 3.077 -0.015
H -0.999 -3.080 -1.118
H 0.205 -0.926 1.757
C 0.474 0.383 0.081
H 0.815 -3.033 0.611
H 1.016 2.972 -0.783
H -0.574 -0.886 -2.160
H -1.158 1.198 -1.078
C 0.768 1.632 0.905
H 1.818 1.592 1.202
H 1.107 0.415 -0.816
H 1.859 -0.833 1.177
H 0.182 1.594 1.825
Cl -2.156 0.436 0.877
C -1.203 -0.945 -1.265
H -2.240 -0.964 -1.598
C 0.495 2.940 0.175
C 0.818 -0.888 0.853
H 0.831 3.791 0.765
H 1.268 -2.144 -0.832
C -0.853 -2.205 -0.484
C -0.950 0.324 -0.466